# Calculated geometry and vibrations (isolated molecules, Å, at the energy minimum)

## CC(C)(C)/C=C\C=C/[C@@H]1CO1, C10H16O

Frequencies (harmonic, cm-1): 27, 55, 90, 101, 166, 204, 237, 239, 270, 280, 296, 330, 381, 382, 412, 449, 548, 590, 713, 748, 760, 807, 842, 848, 914, 948, 949, 955, 962, 979, 1011, 1036, 1056, 1061, 1094, 1154, 1158, 1177, 1239, 1247, 1259, 1280, 1286, 1326, 1360, 1401, 1402, 1418, 1437, 1480, 1486, 1491, 1492, 1511, 1511, 1524, 1528, 1643, 1698, 3026, 3032, 3035, 3102, 3104, 3106, 3108, 3110, 3128, 3129, 3134, 3160, 3169, 3180, 3204, 3206
Zero-point energy: 6.458 eV
Entropy at 298.15 K (vibrations below 60 cm^-1 counted as 60): 458.8 J/(mol K)
Rotational constants (GHz): 3.219, 0.387, 0.384

27
CC(C)(C)/C=C\C=C/[C@@H]1CO1
C -2.3269 -0.3281 -0.9789
C -1.9872 -0.0143 0.4822
C -3.1350 -0.5239 1.3562
C -1.8684 1.4997 0.6869
C -0.7203 -0.7286 0.9138
C 0.5324 -0.6159 0.4369
C 0.9955 0.2438 -0.6404
C 2.2597 0.3165 -1.0927
C 3.4107 -0.4534 -0.5964
C 4.7604 0.1182 -0.6486
O 4.3551 -0.8539 -1.6063
H -3.2639 0.1591 -1.2542
H -2.4474 -1.4023 -1.1204
H -1.5540 0.0129 -1.6643
H -4.0727 -0.0444 1.0740
H -2.9467 -0.3100 2.4091
H -3.2575 -1.6020 1.2442
H -1.6541 1.7283 1.7308
H -2.8085 1.9843 0.4178
H -1.0774 1.9362 0.0808
H -0.8520 -1.4380 1.7247
H 1.2797 -1.2401 0.9101
H 0.2692 0.8815 -1.1223
H 2.4881 0.9904 -1.9098
H 3.2269 -1.2196 0.1444
H 5.5053 -0.2166 0.0618
H 4.8888 1.1201 -1.0395

## CC(C)(C)/C=C\C=C\[C@@H]1CO1, C10H16O

Frequencies (harmonic, cm-1): 38, 73, 76, 114, 186, 190, 216, 236, 264, 274, 295, 360, 376, 380, 428, 436, 462, 560, 678, 753, 763, 825, 863, 872, 917, 949, 950, 961, 962, 972, 1013, 1055, 1056, 1095, 1106, 1156, 1164, 1190, 1237, 1247, 1257, 1275, 1279, 1313, 1334, 1401, 1402, 1408, 1430, 1459, 1486, 1491, 1492, 1509, 1511, 1523, 1528, 1654, 1705, 3026, 3031, 3034, 3102, 3104, 3105, 3107, 3110, 3126, 3127, 3132, 3137, 3154, 3156, 3186, 3202
Zero-point energy: 6.450 eV
Entropy at 298.15 K (vibrations below 60 cm^-1 counted as 60): 459.2 J/(mol K)
Rotational constants (GHz): 2.983, 0.385, 0.378

27
CC(C)(C)/C=C\C=C\[C@@H]1CO1
C -1.8707 0.6843 -1.3409
C -0.5771 1.5029 -1.2712
C -0.6130 2.5478 -2.3878
C -0.4869 2.2399 0.0692
C 0.6375 0.6214 -1.4929
C 1.0815 -0.4142 -0.7600
C 0.5024 -0.9722 0.4497
C 1.0580 -1.9984 1.1110
C 0.4906 -2.5594 2.3439
C 1.3417 -3.2035 3.3483
O 0.5440 -3.9910 2.4685
H -2.7337 1.3401 -1.2134
H -1.9576 0.1902 -2.3085
H -1.9122 -0.0837 -0.5711
H -0.6771 2.0685 -3.3655
H 0.2858 3.1658 -2.3704
H -1.4776 3.2021 -2.2726
H -0.4769 1.5548 0.9145
H 0.4228 2.8389 0.1151
H -1.3419 2.9082 0.1849
H 1.2287 0.8678 -2.3688
H 1.9848 -0.9089 -1.1009
H -0.4132 -0.5471 0.8393
H 1.9686 -2.4603 0.7445
H -0.4452 -2.1252 2.6786
H 1.0278 -3.2093 4.3844
H 2.4090 -3.2595 3.1721

## CC(C)(C)/C=C/C=C/C=O, C9H14O

Frequencies (harmonic, cm-1): 47, 81, 91, 131, 209, 217, 235, 263, 285, 302, 320, 339, 357, 404, 457, 484, 553, 603, 782, 822, 893, 947, 948, 961, 963, 974, 1010, 1034, 1050, 1052, 1137, 1172, 1209, 1243, 1254, 1313, 1319, 1330, 1342, 1398, 1403, 1418, 1429, 1487, 1491, 1495, 1511, 1511, 1526, 1650, 1696, 1742, 2918, 3026, 3028, 3033, 3103, 3106, 3109, 3111, 3113, 3114, 3116, 3136, 3173, 3183
Zero-point energy: 5.651 eV
Entropy at 298.15 K (vibrations below 60 cm^-1 counted as 60): 441.6 J/(mol K)
Rotational constants (GHz): 4.025, 0.409, 0.404

24
CC(C)(C)/C=C/C=C/C=O
C 0.3395 1.7020 2.0488
C 0.9812 0.8189 0.9736
C 1.4950 1.6931 -0.1640
C 2.1514 0.0501 1.5962
C -0.0429 -0.1787 0.5099
C -0.4974 -0.3454 -0.7409
C -1.4882 -1.3415 -1.0868
C -1.9657 -1.5359 -2.3294
C -2.9659 -2.5678 -2.5909
O -3.4379 -2.7999 -3.6837
H -0.0232 1.0994 2.8823
H -0.5016 2.2631 1.6421
H 1.0716 2.4113 2.4370
H 1.9724 1.0941 -0.9398
H 2.2336 2.3979 0.2179
H 0.6874 2.2668 -0.6193
H 2.6325 -0.5912 0.8579
H 1.8109 -0.5753 2.4222
H 2.8948 0.7478 1.9838
H -0.4443 -0.8235 1.2892
H -0.1266 0.2745 -1.5480
H -1.8629 -1.9683 -0.2823
H -1.6315 -0.9421 -3.1707
H -3.2820 -3.1494 -1.7052

## CC(C)(C)/C=C\C=C\C=O, C9H14O

Frequencies (harmonic, cm-1): 44, 82, 110, 139, 203, 204, 236, 243, 282, 294, 302, 370, 382, 386, 448, 535, 544, 687, 760, 768, 867, 916, 950, 950, 963, 981, 1009, 1030, 1056, 1056, 1107, 1156, 1218, 1247, 1256, 1273, 1313, 1331, 1403, 1403, 1408, 1429, 1452, 1486, 1491, 1491, 1510, 1512, 1523, 1631, 1684, 1742, 2916, 3028, 3034, 3037, 3105, 3107, 3108, 3113, 3127, 3128, 3136, 3160, 3179, 3183
Zero-point energy: 5.655 eV
Entropy at 298.15 K (vibrations below 60 cm^-1 counted as 60): 439.4 J/(mol K)
Rotational constants (GHz): 3.293, 0.505, 0.485

24
CC(C)(C)/C=C\C=C\C=O
C -2.5085 0.9479 1.1233
C -1.1725 0.3278 0.7087
C -1.3615 -1.1896 0.6058
C -0.1352 0.6622 1.7864
C -0.7785 0.9217 -0.6299
C 0.3084 0.6821 -1.3864
C 1.3992 -0.2272 -1.1018
C 2.4506 -0.4038 -1.9234
C 3.5155 -1.3404 -1.5686
O 4.4920 -1.5572 -2.2537
H -2.8313 0.5484 2.0847
H -2.4216 2.0311 1.2173
H -3.2834 0.7303 0.3872
H -0.4369 -1.7043 0.3522
H -1.7155 -1.5831 1.5597
H -2.0993 -1.4336 -0.1583
H -0.0018 1.7406 1.8689
H 0.8364 0.2211 1.5736
H -0.4727 0.2852 2.7529
H -1.4789 1.6471 -1.0311
H 0.3945 1.2247 -2.3210
H 1.3782 -0.8000 -0.1831
H 2.5464 0.1300 -2.8606
H 3.3763 -1.8611 -0.6028